# Conformers, computed (isolated molecules, atoms numbered as in the SMILES, hydrogens last, ±0.4 kJ/mol)

## CC(=O)Oc1ccc2cccc(C(F)(F)F)c2c1

conformer,shape,relative energy (kJ/mol)
1,C1-C2-O4-C5 -179°; C2-O4-C5-C6 62°; C11-C12-C13-F14 0°,0.00
2,C1-C2-O4-C5 179°; C2-O4-C5-C6 -114°; C11-C12-C13-F14 -121°,2.41
3,C1-C2-O4-C5 -1°; C2-O4-C5-C6 -92°; C11-C12-C13-F14 -120°,17.77

## CC(=O)Oc1ccc2cccc(C=O)c2c1

conformer,shape,relative energy (kJ/mol)
1,C1-C2-O4-C5 179°; C2-O4-C5-C6 -63°; C11-C12-C13-O14 180°,0.00
2,C1-C2-O4-C5 180°; C2-O4-C5-C6 -61°; C11-C12-C13-O14 1°,8.59
3,C1-C2-O4-C5 2°; C2-O4-C5-C6 -102°; C11-C12-C13-O14 176°,17.35
4,C1-C2-O4-C5 3°; C2-O4-C5-C6 90°; C11-C12-C13-O14 -2°,26.74

## CC(=O)Oc1ccc2cccc(CO)c2c1

conformer,shape,relative energy (kJ/mol)
1,C1-C2-O4-C5 -180°; C2-O4-C5-C6 64°; C11-C12-C13-O14 -117°; C12-C13-O14-H27 50°,0.00
2,C1-C2-O4-C5 -179°; C2-O4-C5-C6 -118°; C11-C12-C13-O14 -116°; C12-C13-O14-H27 52°,0.99
3,C1-C2-O4-C5 179°; C2-O4-C5-C6 -66°; C11-C12-C13-O14 0°; C12-C13-O14-H27 179°,5.60
4,C1-C2-O4-C5 180°; C2-O4-C5-C6 128°; C11-C12-C13-O14 103°; C12-C13-O14-H27 44°,5.64
5,C1-C2-O4-C5 180°; C2-O4-C5-C6 -62°; C11-C12-C13-O14 -114°; C12-C13-O14-H27 180°,6.60

## CC(=O)Oc1ccc2cccc(N(C)C)c2c1

conformer,shape,relative energy (kJ/mol)
1,C1-C2-O4-C5 -179°; C2-O4-C5-C6 -127°; C11-C12-N13-C14 -18°,0.00
2,C1-C2-O4-C5 180°; C2-O4-C5-C6 -68°; C11-C12-N13-C14 108°,1.82
3,C1-C2-O4-C5 179°; C2-O4-C5-C6 62°; C11-C12-N13-C14 -20°,2.31

## CC(=O)Oc1ccc2cccc(N)c2c1

conformer,shape,relative energy (kJ/mol)
1,C1-C2-O4-C5 179°; C2-O4-C5-C6 -133°; C11-C12-N13-H24 142°,0.00
2,C1-C2-O4-C5 178°; C2-O4-C5-C6 -59°; C11-C12-N13-H24 -16°,1.21
3,C1-C2-O4-C5 0°; C2-O4-C5-C6 -93°; C11-C12-N13-H24 -15°,15.58

## CC(=O)Oc1ccc2ccccc2c1

conformer,shape,relative energy (kJ/mol)
1,C1-C2-O4-C5 180°; C2-O4-C5-C6 64°,0.00
2,C1-C2-O4-C5 180°; C2-O4-C5-C6 119°,1.28
3,C1-C2-O4-C5 1°; C2-O4-C5-C6 -93°,15.97